**Isomers (calculated, isolated molecules, 298.15 K)**

C8H11FO (±0.5 kcal/mol)

isomer,enthalpy above the lowest of these (kcal/mol)
O=C=C(CCF)C1CCC1,3.1
CC(=O)CCC=C=CCF,0.0

C15H26OS (±0.3 kcal/mol)

isomer,enthalpy above the lowest of these (kcal/mol)
C1CC[C@@H]2CCCSCC[C@]23CCC[C@@H]3OC1,3.7
C1CC[C@@H]2CCCSCC[C@@]23CCC[C@@H]3OC1,3.6
C1CC[C@@H]2CCCSCC[C@]23CCC[C@H]3OC1,0.6
C1CC[C@@H]2CCCSCC[C@@]23CCC[C@H]3OC1,0.0

C4H2BrClO (±0.3 kcal/mol)

isomer,enthalpy above the lowest of these (kcal/mol)
Clc1cocc1Br,0.4
Clc1ccc(Br)o1,0.0

C7H14O3 (±0.2 kcal/mol)

isomer,enthalpy above the lowest of these (kcal/mol)
CO[C@@H]1CCC[C@H](CO)O1,1.3
CO[C@@H]1CCC[C@@H](CO)O1,0.0

C9H18OSi (±0.5 kcal/mol)

isomer,enthalpy above the lowest of these (kcal/mol)
CC(=O)C[C@H]1CC[C@H]([SiH3])CC1,18.1
CC(=O)[C@@H]1CC[C@H]1[Si](C)(C)C,11.6
C[Si](C)(C)[C@@H]1CC[C@H](C=O)C1,0.0

C7H13NOS (±0.2 kcal/mol)

isomer,enthalpy above the lowest of these (kcal/mol)
NC(=O)[C@@H]1CCC[C@@H](S)C1,0.7
NC(=O)[C@@H]1CCC[C@H](S)C1,0.0

C11H22N2O (±0.2 kcal/mol)

isomer,enthalpy above the lowest of these (kcal/mol)
CC(=O)N[C@@H]1CCN[C@@H](C(C)C)CC1,0.6
CC(=O)N[C@@H]1CCN[C@H](C(C)C)CC1,0.0

C7H11F2O2P (±0.2 kcal/mol)

isomer,enthalpy above the lowest of these (kcal/mol)
CP(C)CC(=O)/C=C(/O)C(F)F,8.7
CP(C)CC(=O)/C=C(\O)C(F)F,0.0